# Computed isomers (isolated molecules, 298.15 K, ±1.1 kJ/mol)

## C6H9F2NO2

isomer: ΔH relative to the lowest isomer listed (kJ/mol)
COC[C@@H]1C(=O)N[C@@H]1C(F)F: 2.7
COC[C@@H]1C(=O)N[C@H]1C(F)F: 0.0

## C9H14BBrN4O3

O=C(Nc1nn[nH]c1Br)[C@@H]1CCCC[C@H]1B(O)O: 11.5
O=C(Nc1nn[nH]c1Br)[C@@H]1CCCC[C@@H]1B(O)O: 0.0

## C5H7F3O3S

CS(=O)(=O)CO/C=C\C(F)(F)F: 3.4
CS(=O)(=O)CO/C=C/C(F)(F)F: 0.0

## C6H7ClOS

COCc1ccc(Cl)s1: 54.1
CSc1ccc(CCl)o1: 31.6
OCCc1ccc(Cl)s1: 6.2
OCc1ccc(CCl)s1: 0.0

## C11H12O3

O=C(/C=C\Cc1ccccc1)OCO: 7.9
O=C(/C=C/Cc1ccccc1)OCO: 0.0

## C14H14N2O3

N#C[C@@H]1CC[C@H]2CN(C(=O)Oc3cccc(O)c3)[C@@H]21: 121.5
N#C[C@@H]1CC[C@@H]2CN(C(=O)Oc3cccc(O)c3)[C@H]21: 116.8
N#C[C@@H]1CC[C@H]2CN(C(=O)Oc3cccc(O)c3)[C@H]21: 2.2
N#C[C@@H]1CC[C@@H]2CN(C(=O)Oc3cccc(O)c3)[C@@H]21: 0.0